Conformers, computed (isolated molecules, atoms numbered as in the SMILES, hydrogens last, from a machine-learned potential, ±0.4 kJ/mol)

**O[C@@H]1CCN[C@H]2CCCOCC[C@@H]12**

conformer: shape | energy above the lowest (kJ/mol)
1: H14-O1-C2-C3 -57°; O1 on C2 equatorial; C7 on C6 axial; C12 on C13 equatorial | 0.00
2: H14-O1-C2-C3 -171°; O1 on C2 equatorial; C7 on C6 axial; C12 on C13 equatorial | 0.54
3: H14-O1-C2-C3 -54°; O1 on C2 equatorial; C7 on C6 axial; C12 on C13 equatorial | 5.52
4: H14-O1-C2-C3 -168°; O1 on C2 equatorial; C7 on C6 axial; C12 on C13 equatorial | 8.02
5: H14-O1-C2-C3 -67° | 10.26

**O[C@@H]1CCN[C@H]2CCCOCC[C@H]12**

1: H14-O1-C2-C3 -58°; O1 on C2 axial; C7 on C6 equatorial; C12 on C13 equatorial | 0.00
2: H14-O1-C2-C3 -61°; O1 on C2 axial; C7 on C6 equatorial; C12 on C13 equatorial | 6.80
3: H14-O1-C2-C3 59°; O1 on C2 axial; C7 on C6 equatorial; C12 on C13 equatorial | 10.63
4: H14-O1-C2-C3 -165°; O1 on C2 axial; C7 on C6 equatorial; C12 on C13 equatorial | 15.91
5: H14-O1-C2-C3 -171°; O1 on C2 axial; C7 on C6 equatorial; C12 on C13 equatorial | 17.39

**O[C@@H]1CCNN1**

1: H7-O1-C2-C3 164° | 0.00
2: H7-O1-C2-C3 -164° | 10.66
3: H7-O1-C2-C3 -175° | 13.74
4: H7-O1-C2-C3 62° | 15.35
5: H7-O1-C2-C3 71° | 21.29

**O[C@@H]1CCS[C@@H]1NCc1cnn[nH]1**

1: H14-O1-C2-C3 85°; S5-C6-N7-C8 76°; C6-N7-C8-C9 70°; N7-C8-C9-C10 -148°; hydrogen bond O1-H···N7 2.12 Å | 0.00
2: H14-O1-C2-C3 125°; S5-C6-N7-C8 141°; C6-N7-C8-C9 63°; N7-C8-C9-C10 -146°; hydrogen bond O1-H···N7 1.92 Å; hydrogen bond N13-H···O1 2.17 Å | 0.56
3: H14-O1-C2-C3 93°; S5-C6-N7-C8 72°; C6-N7-C8-C9 -179°; N7-C8-C9-C10 131°; hydrogen bond O1-H···N7 2.12 Å | 0.92
4: H14-O1-C2-C3 -71°; S5-C6-N7-C8 59°; C6-N7-C8-C9 172°; N7-C8-C9-C10 151° | 5.10
5: H14-O1-C2-C3 133°; S5-C6-N7-C8 156°; C6-N7-C8-C9 -177°; N7-C8-C9-C10 132°; hydrogen bond O1-H···N7 1.98 Å | 7.24

**O[C@@H]1CCS[C@H]1NCc1cnn[nH]1**

1: H14-O1-C2-C3 174°; S5-C6-N7-C8 -66°; C6-N7-C8-C9 -178°; N7-C8-C9-C10 -138° | 0.00
2: H14-O1-C2-C3 171°; S5-C6-N7-C8 -64°; C6-N7-C8-C9 108°; N7-C8-C9-C10 126° | 3.69
3: H14-O1-C2-C3 73°; S5-C6-N7-C8 -58°; C6-N7-C8-C9 -50°; N7-C8-C9-C10 -86° | 6.51
4: H14-O1-C2-C3 -173°; S5-C6-N7-C8 -136°; C6-N7-C8-C9 -71°; N7-C8-C9-C10 120° | 7.16
5: H14-O1-C2-C3 73°; S5-C6-N7-C8 -177°; C6-N7-C8-C9 171°; N7-C8-C9-C10 147° | 9.47

**O[C@@H]1CCSC[C@@H](CSc2cn[nH]c2)CO1**

1: H17-O1-C2-C3 -173°; C6-C7-C8-S9 -63°; C7-C8-S9-C10 88°; C8-S9-C10-C11 64° | 0.00
2: H17-O1-C2-C3 -173°; C6-C7-C8-S9 -62°; C7-C8-S9-C10 -62°; C8-S9-C10-C11 -84° | 4.85
3: H17-O1-C2-C3 -179°; C6-C7-C8-S9 -57°; C7-C8-S9-C10 -59°; C8-S9-C10-C11 -73° | 6.00
4: H17-O1-C2-C3 -179°; C6-C7-C8-S9 -58°; C7-C8-S9-C10 -61°; C8-S9-C10-C11 95° | 6.09
5: H17-O1-C2-C3 -175°; C6-C7-C8-S9 83°; C7-C8-S9-C10 -68°; C8-S9-C10-C11 105° | 6.23